## Computed conformers (isolated molecules, atoms numbered as in the SMILES, hydrogens last, ±0.004 eV)

### CP(C)C(F)(F)[C@H]1C[C@H](/C=N\O)CO1

conformer	shape	relative energy (eV)
1	C1-P2-C4-F5 -42°; P2-C4-C7-C8 179°; C8-C9-C10-N11 78°; C10-N11-O12-H26 179°	0.000
2	C1-P2-C4-F5 53°; P2-C4-C7-C8 -60°; C8-C9-C10-N11 165°; C10-N11-O12-H26 -178°	0.018
3	C1-P2-C4-F5 -57°; P2-C4-C7-C8 -174°; C8-C9-C10-N11 113°; C10-N11-O12-H26 180°	0.037
4	C1-P2-C4-F5 154°; P2-C4-C7-C8 -67°; C8-C9-C10-N11 -55°; C10-N11-O12-H26 180°	0.066

### CP(C)C(F)(F)[C@H]1C[C@@H](/C=N\O)CO1

conformer	shape	relative energy (eV)
1	C1-P2-C4-F5 -63°; P2-C4-C7-C8 -65°; C8-C9-C10-N11 -169°; C10-N11-O12-H26 178°	0.000
2	C1-P2-C4-F5 -65°; P2-C4-C7-C8 -68°; C8-C9-C10-N11 -140°; C10-N11-O12-H26 179°	0.011
3	C1-P2-C4-F5 -66°; P2-C4-C7-C8 -71°; C8-C9-C10-N11 -101°; C10-N11-O12-H26 -179°	0.017
4	C1-P2-C4-F5 -64°; P2-C4-C7-C8 -67°; C8-C9-C10-N11 -111°; C10-N11-O12-H26 -180°	0.033
5	C1-P2-C4-F5 -158°; P2-C4-C7-C8 -177°; C8-C9-C10-N11 -123°; C10-N11-O12-H26 180°	0.067